Computed reaction enthalpies from bond strengths (isolated molecules, 298.15 K, bond dissociation enthalpies in kcal/mol, from a machine-learned potential, ±0.5 kcal/mol)

COC(=O)C1CCCC1 + O -> COC(=O)C1CCC(O)C1 + [H][H]: ΔH 15.7 kcal/mol
  broken: C-H in COC(=O)C1CCCC1 96.6, O-H in O 118.6
  formed: C-O in COC(=O)C1CCC(O)C1 95.4, H-H in [H][H] 104.1

COC1CCC(C(C)(C)C)C1 + O -> COO + CC(C)(C)C1CCCC1: ΔH 63.0 kcal/mol
  broken: O-C in COC1CCC(C(C)(C)C)C1 84.7, O-H in O 118.6
  formed: O-O in COO 44.1, C-H in CC(C)(C)C1CCCC1 96.2